Computed binding of pairs of molecules (isolated molecules, best geometry found, against the relaxed molecules far apart, ±0.004 eV)

pair	interaction energy (eV)	closest contact
OCC1=CC1 with methane, C	-0.076	H···H 2.43 Å
hydrogen fluoride, F with fluoroform, FC(F)F	-0.126	H···F 2.09 Å
acetaldehyde, CC=O with acrolein, C=CC=O	-0.136	O···H 2.45 Å
C=CC[C@@H]1C=N1 with fluoroform, FC(F)F	-0.195	N···H 2.35 Å
C#C/C=C/C with OC=O	-0.243	C···H 2.23 Å
methanethiol, CS with phenol, Oc1ccccc1	-0.258	S···H 2.44 Å
COCSC with ethanol, CCO	-0.273	O···H 1.90 Å
CO[SiH2]CCO with ammonia, N	-0.291	H···N 2.06 Å

16
OCC1=CC1 and C, interaction energy -0.076 eV
O 1.544 1.308 -0.339
C 0.213 1.309 -0.812
C -0.242 -0.012 -1.286
C -0.033 -1.270 -1.506
C -1.424 -0.778 -1.817
H 1.597 0.672 0.377
H -0.485 1.667 -0.047
H 0.177 2.023 -1.634
H 0.621 -2.120 -1.494
H -2.242 -1.028 -1.147
H -1.722 -0.639 -2.852
C 0.400 -0.226 2.508
H 0.126 0.821 2.406
H 0.097 -0.775 1.620
H 1.476 -0.309 2.646
H -0.101 -0.644 3.376

7
F and FC(F)F, interaction energy -0.126 eV
F 1.071 1.872 -0.916
H 1.501 1.232 -0.414
F 0.773 -0.498 0.495
C -0.543 -0.573 0.228
F -0.766 -1.720 -0.398
F -1.192 -0.586 1.385
H -0.845 0.273 -0.381

15
CC=O and C=CC=O, interaction energy -0.136 eV
C 1.322 -2.548 -1.833
C 0.959 -1.142 -1.475
O 0.638 -0.784 -0.367
H 2.332 -2.566 -2.244
H 0.653 -2.903 -2.617
H 1.258 -3.192 -0.962
H 0.996 -0.410 -2.300
C -0.501 1.044 2.365
C -1.251 2.015 1.837
C -1.382 2.128 0.377
O -2.045 2.978 -0.178
H 0.010 0.337 1.723
H -0.385 0.934 3.433
H -1.782 2.740 2.439
H -0.823 1.370 -0.197